## Bonds broken and formed (computed, isolated molecules, 298.15 K, bond dissociation enthalpies in kcal/mol, ±0.6 kcal/mol)

COc1ccc(C(Br)CCC(C)=O)cc1 + hydrogen chloride, Cl → chloromethane, CCl + COc1ccc(C(Br)CCC=O)cc1: ΔH 15.0 kcal/mol
  broken: C-C in COc1ccc(C(Br)CCC(C)=O)cc1 85.4, Cl-H in hydrogen chloride, Cl 103.0
  formed: C-Cl in chloromethane, CCl 83.6, C-H in COc1ccc(C(Br)CCC=O)cc1 89.8

COc1ccc(C(Br)CCC=O)cc1 + hydrogen, [H][H] → O=CCCCBr + anisole, COc1ccccc1: ΔH -5.4 kcal/mol
  broken: C-C in COc1ccc(C(Br)CCC=O)cc1 103.3, H-H in hydrogen, [H][H] 104.1
  formed: C-H in O=CCCCBr 99.1, C-H in anisole, COc1ccccc1 113.7

COc1ccc(CCC(Br)c2cccs2)cc1 + chloromethane, CCl → COc1ccc(CCC(C)Br)cc1 + 2-chlorothiophene, Clc1cccs1: ΔH 2.8 kcal/mol
  broken: C-C in COc1ccc(CCC(Br)c2cccs2)cc1 107.3, C-Cl in chloromethane, CCl 83.6
  formed: C-C in COc1ccc(CCC(C)Br)cc1 90.3, C-Cl in 2-chlorothiophene, Clc1cccs1 97.8